Calculated bond strengths (gas phase, 298.15 K, ±0.02 eV)

**COC1CC(N)CCC1=O**

| bond | radicals formed | bond dissociation enthalpy (eV) |
| --- | --- | --- |
| N-H | COC1CC([NH])CCC1=O + [H] | 4.363 |
| C-H | COC1[CH]C(N)CCC1=O + [H] | 4.357 |
| C-H | COC1CC(N)[CH]CC1=O + [H] | 4.312 |
| C-H | [CH2]OC1CC(N)CCC1=O + [H] | 4.189 |
| C-H | COC1CC(N)C[CH]C1=O + [H] | 3.973 |
| C-H | COC1C[C](N)CCC1=O + [H] | 3.962 |
| C-N | COC1C[CH]CCC1=O + [NH2] | 3.757 |
| C-O | [CH3] + NC1CCC(=O)C([O])C1 | 3.577 |
| C-H | CO[C]1CC(N)CCC1=O + [H] | 3.575 |
| C-O | C[O] + NC1C[CH]C(=O)CC1 | 3.336 |

**CS(=O)C(CC#N)CC=O**

| bond | radicals formed | bond dissociation enthalpy (eV) |
| --- | --- | --- |
| C-C | [CH2]C(CC=O)S(C)=O + [C]#N | 5.122 |
| C-H | [CH2]S(=O)C(CC#N)CC=O + [H] | 4.363 |
| C-H | CS(=O)[C](CC#N)CC=O + [H] | 4.189 |
| C-H | CS(=O)C([CH]C#N)CC=O + [H] | 3.993 |
| C-H | CS(=O)C(C[C]=O)CC#N + [H] | 3.937 |
| C-H | CS(=O)C([CH]C=O)CC#N + [H] | 3.923 |
| C-C | CS(=O)[CH]CC#N + [CH2]C=O | 3.575 |
| C-C | [CH2]C(CC#N)S(C)=O + [CH]=O | 3.537 |
| C-C | CS(=O)[CH]CC=O + [CH2]C#N | 3.475 |
| C-S | [CH3] + N#CCC(CC=O)[S]=O | 2.372 |
| C-S | C[S]=O + N#CC[CH]CC=O | 2.291 |